Bond lengths and angles of CNC[Si](C)(C)[C@H](/C=N\O)OC(=O)c1c(C)nnn1C(F)(F)F (computed, gas phase, atoms numbered as in the SMILES, hydrogens last)

| bond | length (Å) |
| --- | --- |
| C1-N2 | 1.455 |
| N2-C3 | 1.462 |
| C3-Si4 | 1.880 |
| Si4-C5 | 1.858 |
| Si4-C6 | 1.865 |
| Si4-C7 | 1.921 |
| C7-C8 | 1.488 |
| C8=N9 | 1.276 |
| N9-O10 | 1.406 |
| C7-O11 | 1.456 |
| O11-C12 | 1.332 |
| C12=O13 | 1.206 |
| C12-C14 | 1.471 |
| C14:C15 | 1.375 |
| C15-C16 | 1.486 |
| C15:N17 | 1.364 |
| N17:N18 | 1.293 |
| N18:N19 | 1.352 |
| N19-C20 | 1.437 |
| C20-F21 | 1.324 |
| C20-F22 | 1.314 |
| C20-F23 | 1.328 |
| N19:C14 | 1.371 |

| angle | value (degrees) |
| --- | --- |
| C1-N2-C3 | 112.5 |
| N2-C3-Si4 | 112.2 |
| C3-Si4-C5 | 110.1 |
| C3-Si4-C6 | 110.2 |
| C3-Si4-C7 | 108.0 |
| C5-Si4-C6 | 111.6 |
| C5-Si4-C7 | 109.3 |
| C6-Si4-C7 | 107.6 |
| Si4-C7-C8 | 112.4 |
| Si4-C7-O11 | 108.7 |
| C8-C7-O11 | 105.3 |
| C7-C8-N9 | 126.5 |
| C8-N9-O10 | 110.7 |
| C7-O11-C12 | 115.7 |